**Isomers (calculated, isolated molecules, 298.15 K)**

C13H25ClN2O (±0.3 kcal/mol)

isomer: relative enthalpy (kcal/mol)
CC(C)[C@H]1CNC[C@H]([C@H](O)C2CC2)[C@H]1NCCl: 0.0
CC(C)[C@H]1CNC[C@H]([C@H](O)C2CC2)[C@@H]1NCCl: 0.3
CC(C)[C@H]1CNC[C@H]([C@@H](O)C2CC2)[C@H]1NCCl: 0.5
CC(C)[C@H]1CNC[C@@H]([C@H](O)C2CC2)[C@H]1NCCl: 0.6

C12H11NO (±0.2 kcal/mol)

C#CCc1cccc(/C=C/C(N)=O)c1: 0.0
C#CCc1cccc(/C=C\C(N)=O)c1: 3.4

C11H19NO2 (±0.2 kcal/mol)

C1C[C@H](NC[C@H]2C[C@@H]3OCC[C@H]23)CO1: 0.0
C1C[C@H](NC[C@H]2C[C@H]3OCC[C@@H]23)CO1: 1.2
C1C[C@H](NC[C@H]2C[C@@H]3OCC[C@@H]23)CO1: 27.9

C14H17N (±0.7 kcal/mol)

Cc1ccc([C@H]2CC[C@@H](CC#N)C2)cc1: 0.0
CC[C@H]1CC[C@H](c2ccc(C#N)cc2)C1: 1.5
N#CC[C@H]1CC[C@@H](Cc2ccccc2)C1: 1.7
CC#C[C@@H]1CC[C@@H](c2ccncc2)CC1: 33.1
C=C(C)/C(=C/c1ccc(N)cc1)C1CC1: 38.0
C(=C(\C1CCC1)C1CC1)/c1ccncc1: 54.0

C13H21ClO (±0.2 kcal/mol)

CC(C)[C@H]1C[C@H]2CCC[C@]23CO[C@H](Cl)[C@H]13: 0.0
CC(C)[C@H]1C[C@@H]2CCC[C@]23CO[C@H](Cl)[C@H]13: 11.7
CC(C)[C@H]1C[C@H]2CCC[C@]23CO[C@H](Cl)[C@@H]13: 17.0
CC(C)[C@H]1C[C@H]2CCC[C@@]23CO[C@@H](Cl)[C@@H]13: 18.2

C8H15NO3S (±0.6 kcal/mol)

CC(C)N1C[C@H](S(C)(=O)=O)CC1=O: 0.0
CC(C)[C@H]1CC(=O)N(S(C)(=O)=O)C1: 0.2
CCN1CC[C@H](S(C)(=O)=O)CC1=O: 2.0
CC[C@H]1CCN(S(C)(=O)=O)C(=O)C1: 2.9
CS(=O)(=O)[C@H]1CCC(=O)[C@@H](CN)C1: 9.9
CS(=O)(=O)[C@H]1C[C@H](CN)CCC1=O: 11.4
COC(=O)[C@H](O)N1CSCC[C@H]1C: 11.6
CC(C)(C)[C@H]1C(=O)N[C@@H]1S(C)(=O)=O: 14.6

C7H4F3N3O3 (±0.7 kcal/mol)

NC(=O)c1cc(C(=O)O)nc(C(F)(F)F)n1: 0.0
CC(=O)c1cc(C(F)(F)F)nc([N+](=O)[O-])n1: 96.6

C12H17BO3S2 (±0.3 kcal/mol)

OB(O)[C@]1(CCc2ccco2)CC[C@@H]2CS[C@@H]2S1: 0.0
OB(O)[C@]1(CCc2ccco2)CC[C@H]2CS[C@H]2S1: 0.2
OB(O)[C@]1(CCc2ccco2)CC[C@@H]2CS[C@H]2S1: 3.9
OB(O)[C@]1(CCc2ccco2)CC[C@H]2CS[C@@H]2S1: 5.4